Deprotonation enthalpies, calculated (isolated molecules, 298.15 K, ±2 kJ/mol)

COP(=O)(OC)C(C)CS:

ion formed	atom	deprotonation enthalpy (kJ/mol)
COP(=O)(OC)C(C)C[S-]	S	1454

CCc1ccc2ccc(CO)nc2c1:

ion formed	atom	deprotonation enthalpy (kJ/mol)
CCc1ccc2ccc(C[O-])nc2c1	O	1544